Proton affinities, computed (isolated molecules, 298.15 K, ±2 kJ/mol)

O=CC(Br)C[SiH3]:

ion formed: atom | proton affinity (kJ/mol)
[OH+]=CC(Br)C[SiH3]: O | 781.6

O=CC(Br)Cc1ccc(C(F)(F)F)cc1:

[OH+]=CC(Br)Cc1ccc(C(F)(F)F)cc1: O | 774.4

O=CC(C=O)Cc1ccc([N+](=O)[O-])cc1:

O=CC(C=[OH+])Cc1ccc([N+](=O)[O-])cc1: O | 805.4

O=CC(CB(O)O)C(=O)O:

O=CC(CB(O)O)C(O)=[OH+]: O | 845.1
O=C(O)C(C=[OH+])CB(O)O: O | 796.6

O=CC(CC(=O)O)C1CO1:

O=CC(CC(O)=[OH+])C1CO1: O | 867.1
O=C(O)CC(C=[OH+])C1CO1: O | 855.1
O=CC(CC(=O)O)C1C[OH+]1: O | 852.1

O=CC(CC1CC1)OC(F)(F)F:

[OH+]=CC(CC1CC1)OC(F)(F)F: O | 784.4